Conformers, computed (gas phase, atoms numbered as in the SMILES, hydrogens last, from a machine-learned potential, ±0.1 kcal/mol)

CNCO[C@@H]1CC[C@@H]([C@@H](C(=O)O)n2ccc(S)c2)N1:

conformer,shape,ΔE (kcal/mol)
1,C1-N2-C3-O4 -60°; N2-C3-O4-C5 168°; C3-O4-C5-C6 -175°; C7-C8-C9-C10 172°; C8-C9-C10-O11 25°,0.00
2,C1-N2-C3-O4 173°; N2-C3-O4-C5 -78°; C3-O4-C5-C6 -174°; C7-C8-C9-C10 172°; C8-C9-C10-O11 125°; hydrogen bond O12-H···N19 1.78 Å; hydrogen bond N19-H···N2 2.10 Å,0.01
3,C1-N2-C3-O4 63°; N2-C3-O4-C5 -174°; C3-O4-C5-C6 -174°; C7-C8-C9-C10 177°; C8-C9-C10-O11 11°,0.04
4,C1-N2-C3-O4 -62°; N2-C3-O4-C5 -179°; C3-O4-C5-C6 -83°; C7-C8-C9-C10 174°; C8-C9-C10-O11 26°,0.27
5,C1-N2-C3-O4 176°; N2-C3-O4-C5 -73°; C3-O4-C5-C6 -172°; C7-C8-C9-C10 78°; C8-C9-C10-O11 112°; hydrogen bond N19-H···N2 2.15 Å,1.39

CNCO[C@@H]1CC[C@@H]([C@H](C(=O)O)n2ccc(S)c2)N1:

conformer,shape,ΔE (kcal/mol)
1,C1-N2-C3-O4 -74°; N2-C3-O4-C5 -67°; C3-O4-C5-C6 -164°; C7-C8-C9-C10 177°; C8-C9-C10-O11 21°; hydrogen bond N19-H···N2 2.28 Å,0.00
2,C1-N2-C3-O4 62°; N2-C3-O4-C5 -155°; C3-O4-C5-C6 -170°; C7-C8-C9-C10 -63°; C8-C9-C10-O11 -48°,1.27
3,C1-N2-C3-O4 53°; N2-C3-O4-C5 63°; C3-O4-C5-C6 177°; C7-C8-C9-C10 -64°; C8-C9-C10-O11 -33°,1.79
4,C1-N2-C3-O4 60°; N2-C3-O4-C5 -174°; C3-O4-C5-C6 -84°; C7-C8-C9-C10 -60°; C8-C9-C10-O11 108°,2.78
5,C1-N2-C3-O4 -75°; N2-C3-O4-C5 -70°; C3-O4-C5-C6 -86°; C7-C8-C9-C10 -63°; C8-C9-C10-O11 -28°,2.79

CNCO[C@@H]1CC[C@H]([C@@H](C(=O)O)n2ccc(S)c2)N1:

conformer,shape,ΔE (kcal/mol)
1,C1-N2-C3-O4 61°; N2-C3-O4-C5 -168°; C3-O4-C5-C6 -81°; C7-C8-C9-C10 67°; C8-C9-C10-O11 41°,0.00
2,C1-N2-C3-O4 -60°; N2-C3-O4-C5 176°; C3-O4-C5-C6 -168°; C7-C8-C9-C10 67°; C8-C9-C10-O11 40°,0.05
3,C1-N2-C3-O4 -61°; N2-C3-O4-C5 -66°; C3-O4-C5-C6 -142°; C7-C8-C9-C10 70°; C8-C9-C10-O11 63°,0.22
4,C1-N2-C3-O4 -60°; N2-C3-O4-C5 172°; C3-O4-C5-C6 -170°; C7-C8-C9-C10 175°; C8-C9-C10-O11 -148°; hydrogen bond O12-H···N19 1.78 Å,3.01
5,C1-N2-C3-O4 -176°; N2-C3-O4-C5 -168°; C3-O4-C5-C6 -79°; C7-C8-C9-C10 69°; C8-C9-C10-O11 22°,3.04

CNCO[C@@H]1CC[C@H]([C@H](C(=O)O)n2ccc(S)c2)N1:

conformer,shape,ΔE (kcal/mol)
1,C1-N2-C3-O4 -58°; N2-C3-O4-C5 -150°; C3-O4-C5-C6 -173°; C7-C8-C9-C10 -65°; C8-C9-C10-O11 84°; hydrogen bond O12-H···N2 1.77 Å,0.00
2,C1-N2-C3-O4 -172°; N2-C3-O4-C5 69°; C3-O4-C5-C6 -179°; C7-C8-C9-C10 -171°; C8-C9-C10-O11 128°,1.21
3,C1-N2-C3-O4 -55°; N2-C3-O4-C5 -79°; C3-O4-C5-C6 -89°; C7-C8-C9-C10 176°; C8-C9-C10-O11 -94°,1.75
4,C1-N2-C3-O4 55°; N2-C3-O4-C5 77°; C3-O4-C5-C6 -169°; C7-C8-C9-C10 57°; C8-C9-C10-O11 -106°,2.71
5,C1-N2-C3-O4 53°; N2-C3-O4-C5 71°; C3-O4-C5-C6 -166°; C7-C8-C9-C10 175°; C8-C9-C10-O11 -144°; hydrogen bond O12-H···N19 1.78 Å,3.67

CNCO[C@@H]1CC[C@@]2(Cc3nn[nH]n3)CCC(NC)(NC)[C@H]12:

conformer,shape,ΔE (kcal/mol)
1,C1-N2-C3-O4 59°; N2-C3-O4-C5 77°; C3-O4-C5-C6 -85°; C7-C8-C9-C10 58°; C8-C9-C10-N11 -96°; hydrogen bond N18-H···O4 2.13 Å,0.00
2,C1-N2-C3-O4 -180°; N2-C3-O4-C5 -180°; C3-O4-C5-C6 -77°; C7-C8-C9-C10 67°; C8-C9-C10-N11 83°; hydrogen bond N20-H···O4 2.13 Å,2.34
3,C1-N2-C3-O4 54°; N2-C3-O4-C5 73°; C3-O4-C5-C6 -133°; C7-C8-C9-C10 64°; C8-C9-C10-N11 80°; hydrogen bond N18-H···O4 2.23 Å,3.40
4,C1-N2-C3-O4 58°; N2-C3-O4-C5 -155°; C3-O4-C5-C6 -77°; C7-C8-C9-C10 -57°; C8-C9-C10-N11 63°; hydrogen bond N20-H···O4 2.27 Å,4.39
5,C1-N2-C3-O4 -176°; N2-C3-O4-C5 67°; C3-O4-C5-C6 -97°; C7-C8-C9-C10 70°; C8-C9-C10-N11 88°,5.90

CNCO[C@@H]1CC[C@]2(Cc3nn[nH]n3)CCC(NC)(NC)[C@@H]12:

conformer,shape,ΔE (kcal/mol)
1,C1-N2-C3-O4 -154°; N2-C3-O4-C5 -68°; C3-O4-C5-C6 -76°; C7-C8-C9-C10 -78°; C8-C9-C10-N11 85°,0.00
2,C1-N2-C3-O4 -175°; N2-C3-O4-C5 -60°; C3-O4-C5-C6 -135°; C7-C8-C9-C10 38°; C8-C9-C10-N11 93°; hydrogen bond N2-H···N18 2.28 Å; hydrogen bond N20-H···N2 2.22 Å,0.09
3,C1-N2-C3-O4 -62°; N2-C3-O4-C5 179°; C3-O4-C5-C6 -78°; C7-C8-C9-C10 -65°; C8-C9-C10-N11 92°,0.33
4,C1-N2-C3-O4 177°; N2-C3-O4-C5 106°; C3-O4-C5-C6 60°; C7-C8-C9-C10 -65°; C8-C9-C10-N11 93°,1.92
5,C1-N2-C3-O4 -180°; N2-C3-O4-C5 -68°; C3-O4-C5-C6 -79°; C7-C8-C9-C10 -67°; C8-C9-C10-N11 91°,1.94